Conformers of COc1nc2ccc(-c3ccccc3)cc2[nH]1, calculated (gas phase, atoms numbered as in the SMILES, hydrogens last, from a machine-learned potential, ±0.1 kcal/mol)

conformer	shape	ΔE (kcal/mol)
1	C1-O2-C3-N4 0°; C7-C8-C9-C10 -141°	0.00
2	C1-O2-C3-N4 -178°; C7-C8-C9-C10 -141°	6.49